Computed reaction enthalpies from bond strengths (isolated molecules, 298.15 K, bond dissociation enthalpies in kJ/mol, ±2 kJ/mol):

diazomethylbenzene ([N-]=[N+]=Cc1ccccc1) + ammonia (N) → [N-]=[N+]=CN + benzene (c1ccccc1): ΔH 75.1 kJ/mol
  broken: C-C in diazomethylbenzene ([N-]=[N+]=Cc1ccccc1) 434.9, N-H in ammonia (N) 448.6
  formed: C-N in [N-]=[N+]=CN 337.4, C-H in benzene (c1ccccc1) 471.0

NC1CC(C2CC2)CO1 + hydrogen ([H][H]) → ammonia (N) + C1CC(C2CC2)CO1: ΔH -36.5 kJ/mol
  broken: N-C in NC1CC(C2CC2)CO1 366.9, H-H in hydrogen ([H][H]) 435.4
  formed: N-H in ammonia (N) 448.6, C-H in C1CC(C2CC2)CO1 390.2